## Calculated acidities (gas phase, 298.15 K, ±0.6 kcal/mol)

### CS(=O)(=O)c1cccc(S(=O)(=O)NC[N+](=O)[O-])c1

| ion formed | atom | deprotonation enthalpy (kcal/mol) |
| --- | --- | --- |
| CS(=O)(=O)c1cccc(S(=O)(=O)[N-]C[N+](=O)[O-])c1 | N | 320.1 |
| CS(=O)(=O)c1cccc(S(=O)(=O)N[CH-][N+](=O)[O-])c1 | C | 326.1 |
| [CH2-]S(=O)(=O)c1cccc(S(=O)(=O)NC[N+](=O)[O-])c1 | C | 353.9 |

### CSCNS(=O)(=O)c1cccc(Br)c1

| ion formed | atom | deprotonation enthalpy (kcal/mol) |
| --- | --- | --- |
| CSC[N-]S(=O)(=O)c1cccc(Br)c1 | N | 333.7 |

### CSCNS(=O)(=O)c1cccc(C(C)C)c1

| ion formed | atom | deprotonation enthalpy (kcal/mol) |
| --- | --- | --- |
| CSC[N-]S(=O)(=O)c1cccc(C(C)C)c1 | N | 338.4 |

### CSCNS(=O)(=O)c1cccc(C(F)(F)F)c1

| ion formed | atom | deprotonation enthalpy (kcal/mol) |
| --- | --- | --- |
| CSC[N-]S(=O)(=O)c1cccc(C(F)(F)F)c1 | N | 332.1 |